Bond lengths and angles of C=C(C)/C(Cc1ccc(C)cc1)=N\C, calculated (gas phase, atoms numbered as in the SMILES, hydrogens last):

bond: length (Å)
C1=C2: 1.334
C2-C3: 1.501
C2-C4: 1.500
C4-C5: 1.510
C5-C6: 1.508
C6:C7: 1.391
C7:C8: 1.392
C8:C9: 1.393
C9-C10: 1.503
C9:C11: 1.396
C11:C12: 1.388
C4=N13: 1.274
N13-C14: 1.453
C12:C6: 1.395

angle: value (degrees)
C1-C2-C3: 123.1
C1-C2-C4: 120.4
C3-C2-C4: 116.5
C2-C4-C5: 115.9
C2-C4-N13: 125.6
C5-C4-N13: 118.4
C4-C5-C6: 110.8
C5-C6-C7: 121.7
C5-C6-C12: 119.8
C7-C6-C12: 118.4
C6-C7-C8: 120.8
C7-C8-C9: 121.0
C8-C9-C10: 121.1
C8-C9-C11: 118.1